Acidities, computed (gas phase, 298.15 K, machine-learned potential, ±2 kJ/mol)

**C=CCC(C=C)OC(C)=O**

ion formed	atom	deprotonation enthalpy (kJ/mol)
C=CCC(C=C)OC([CH2-])=O	C	1542

**C=CCC(CC1CO1)OC(C)=O**

ion formed	atom	deprotonation enthalpy (kJ/mol)
C=CCC(CC1CO1)OC([CH2-])=O	C	1528

**C=CCC(Cc1ccc(C)cc1)OC(C)=O**

ion formed	atom	deprotonation enthalpy (kJ/mol)
C=CCC(Cc1ccc(C)cc1)OC([CH2-])=O	C	1536

**C=CCC(Cc1ccc([N+](=O)[O-])cc1)OC(C)=O**

ion formed	atom	deprotonation enthalpy (kJ/mol)
C=CCC(Cc1ccc([N+](=O)[O-])cc1)OC([CH2-])=O	C	1505

**C=CCCC(CC#N)OC(C)=O**

ion formed	atom	deprotonation enthalpy (kJ/mol)
C=CCCC(CC#N)OC([CH2-])=O	C	1512

**C=CCCC(OC(C)=O)S(C)=O**

ion formed	atom	deprotonation enthalpy (kJ/mol)
C=CCCC(OC([CH2-])=O)S(C)=O	C	1484
C=CCCC(OC(C)=O)S([CH2-])=O	C	1539
C=CCC[C-](OC(C)=O)S(C)=O	C	1552

**CC#CC(CC(C)C)OC(C)=O**

ion formed	atom	deprotonation enthalpy (kJ/mol)
[CH2-]C(=O)OC(C#CC)CC(C)C	C	1537

**CC#CC(Cc1ccc(N)cc1)OC(C)=O**

ion formed	atom	deprotonation enthalpy (kJ/mol)
CC#CC(Cc1ccc([NH-])cc1)OC(C)=O	N	1522
[CH2-]C(=O)OC(C#CC)Cc1ccc(N)cc1	C	1537